Distorted molecules: calculated positions (Å), relaxed positions (Å), forces (meV/Å, ±9) and work on the way back, half of force times distance (meV); atoms in the order of the SMILES, hydrogens last

## CO[C@@](O)(CO)OC(C)=O

20
positions, relaxed positions, forces, work
C 2.555 0.254 -0.828 2.520 0.270 -0.834 -570 801 -853 19
O 1.296 0.962 -1.088 1.291 0.947 -1.085 788 -696 544 4
C 0.344 0.751 -0.130 0.326 0.774 -0.131 -1162 970 80 22
O 0.778 1.033 1.145 0.776 1.038 1.136 -348 231 279 0
C -0.882 1.662 -0.518 -0.855 1.681 -0.513 1615 1090 -604 31
O -1.528 2.194 0.612 -1.529 2.163 0.625 -648 -1507 292 26
O 0.002 -0.669 -0.212 -0.002 -0.652 -0.208 406 227 52 1
C -1.024 -1.145 0.491 -1.024 -1.141 0.493 128 156 -334 0
C -1.093 -2.614 0.388 -1.083 -2.635 0.392 -506 -1090 -615 8
O -1.834 -0.479 1.086 -1.824 -0.474 1.112 -224 449 311 4
H 3.009 0.609 0.094 2.958 0.606 0.102 -93 -33 -22 2
H 3.177 0.526 -1.696 3.170 0.531 -1.662 -218 -285 514 9
H 2.358 -0.811 -0.798 2.371 -0.808 -0.810 147 -81 16 1
H 0.107 1.618 1.579 0.109 1.615 1.536 537 -593 -736 17
H -0.424 2.559 -1.032 -0.433 2.540 -1.027 -527 -1149 339 14
H -1.511 1.106 -1.221 -1.517 1.146 -1.193 -118 213 290 9
H -1.967 1.394 1.002 -1.976 1.392 1.003 300 927 -189 -2
H -0.148 -3.068 0.621 -0.115 -3.063 0.643 495 -62 110 9
H -1.843 -3.011 1.071 -1.852 -3.014 1.056 -20 143 -228 2
H -1.320 -2.913 -0.661 -1.312 -2.913 -0.636 21 290 756 10

Sum of the work: 183 meV. Energy above the relaxed shape: 188 meV

## C=CCCc1cccc(NC(C)=O)c1

29
positions, relaxed positions, forces, work
C -4.092 -1.331 1.937 -4.097 -1.141 1.854 6810 8280 -125 775
C -2.784 -0.889 1.372 -2.880 -0.885 1.374 -7667 -1631 4007 369
C -2.207 -1.819 0.568 -2.127 -1.805 0.465 564 -2822 -6612 343
C -1.937 -1.219 -0.919 -1.839 -1.175 -0.908 991 1440 326 82
C -1.034 0.020 -0.872 -0.954 0.039 -0.812 5161 -545 1877 258
C -1.381 1.363 -0.934 -1.479 1.322 -0.919 -8090 -6163 -1449 512
C -0.675 2.396 -0.783 -0.646 2.429 -0.785 4026 7584 748 183
C 0.674 2.236 -0.551 0.707 2.260 -0.543 4727 3420 1070 123
C 1.283 1.023 -0.416 1.242 0.973 -0.437 -5447 -4607 -963 237
N 2.567 0.760 -0.325 2.626 0.878 -0.201 4658 7233 619 603
C 3.390 -0.226 -0.096 3.397 -0.243 -0.051 -394 -5274 538 56
C 4.826 0.161 0.035 4.871 0.040 0.123 819 -4629 771 332
O 3.030 -1.446 -0.022 2.961 -1.377 -0.074 922 2994 -217 77
C 0.411 -0.138 -0.531 0.411 -0.136 -0.570 -2689 -3021 -293 3
H -4.471 -0.387 2.376 -4.608 -0.442 2.501 -1046 -1501 303 132
H -4.528 -2.126 1.540 -4.611 -2.062 1.612 -2020 -3275 -1116 -61
H -2.300 0.035 1.515 -2.394 0.048 1.634 133 991 611 37
H -1.230 -2.011 0.844 -1.173 -2.075 0.926 2100 -1030 731 123
H -2.782 -2.782 0.288 -2.695 -2.725 0.327 808 1452 1229 100
H -2.788 -0.866 -1.523 -2.783 -0.905 -1.382 -273 -810 543 53
H -1.367 -1.992 -1.435 -1.357 -1.923 -1.539 -300 41 -254 13
H -2.483 1.423 -1.085 -2.536 1.457 -1.106 650 678 -79 -5
H -1.047 3.472 -0.848 -1.052 3.428 -0.867 253 -1806 98 38
H 1.563 3.151 -0.359 1.354 3.122 -0.441 -3094 -2119 -777 386
H 3.129 1.742 -0.253 3.111 1.756 -0.153 -1643 -2984 -361 -24
H 5.323 -0.115 -0.927 5.365 -0.106 -0.836 -70 1035 834 41
H 5.186 -0.663 0.772 5.279 -0.680 0.825 -306 1109 -1339 -59
H 5.051 1.010 0.599 5.075 1.051 0.472 312 1951 -143 53
H 0.680 -1.362 -0.348 0.830 -1.125 -0.487 102 4007 -575 522

Sum of the work: 5301 meV. Energy above the relaxed shape: 5606 meV

## Cc1ccc(-c2ccc(-c3ccco3)o2)cc1

29
positions, relaxed positions, forces, work
C -3.658 -1.594 3.573 -3.687 -1.553 3.593 -4357 7605 -257 217
C -2.913 -1.011 2.468 -2.839 -1.009 2.480 3702 -237 181 138
C -1.499 -1.301 2.438 -1.497 -1.363 2.360 -96 -1896 566 37
C -0.678 -0.894 1.455 -0.699 -0.839 1.352 -2015 3294 -3356 285
C -1.269 0.055 0.442 -1.230 0.063 0.427 3497 -2335 1324 49
C -0.427 0.580 -0.604 -0.408 0.619 -0.636 -439 1644 -1579 53
C -0.680 1.520 -1.618 -0.654 1.495 -1.653 1859 -1904 852 33
C 0.611 1.586 -2.324 0.568 1.652 -2.367 -5299 5467 -4710 396
C 1.438 0.807 -1.751 1.477 0.859 -1.734 1098 -2227 2761 -13
C 2.777 0.556 -1.901 2.868 0.584 -1.966 6298 -24 -2622 371
C 3.789 -0.159 -1.326 3.775 -0.212 -1.337 -836 -1926 1662 48
C 4.996 -0.106 -2.100 5.002 -0.049 -2.052 393 -180 2313 52
C 4.804 0.826 -2.990 4.745 0.829 -3.051 -2787 1392 -2670 166
O 3.460 1.173 -3.009 3.444 1.229 -3.017 -960 657 347 25
O 0.871 0.179 -0.685 0.900 0.224 -0.679 -381 -505 674 -15
C -2.560 0.372 0.519 -2.576 0.420 0.541 -674 733 489 28
C -3.317 -0.099 1.554 -3.364 -0.110 1.551 -3809 -459 609 91
H -3.403 -2.465 3.826 -3.356 -2.546 3.890 2243 -6867 1709 386
H -3.498 -0.920 4.487 -3.633 -0.909 4.473 -500 -904 -1084 36
H -4.767 -1.610 3.321 -4.733 -1.617 3.295 1221 126 535 13
H -1.025 -2.058 3.081 -1.066 -2.064 3.064 -742 386 264 12
H 0.315 -1.158 1.216 0.339 -1.129 1.276 977 -524 567 21
H -1.628 1.969 -1.859 -1.595 1.969 -1.868 159 138 -40 3
H 0.695 2.278 -3.285 0.758 2.264 -3.231 375 -1812 2377 89
H 3.671 -0.780 -0.433 3.583 -0.831 -0.480 0 296 -441 3
H 5.974 -0.446 -1.874 5.946 -0.522 -1.848 378 -737 431 28
H 5.336 1.233 -3.836 5.344 1.253 -3.835 151 -38 314 0
H -2.998 1.075 -0.123 -3.011 1.115 -0.165 -455 728 -996 38
H -4.411 0.132 1.596 -4.405 0.180 1.620 997 111 -222 3

Sum of the work: 2592 meV. Energy above the relaxed shape: 2548 meV